Bond strengths (computed, isolated molecules, 298.15 K, from a machine-learned potential, ±0.02 eV)

CC(=O)OCC(C)(C)O

bond: radicals formed, bond dissociation enthalpy (eV)
O-H: CC(=O)OCC(C)(C)[O] + [H] (hydrogen atom), 4.692
C-H: [CH2]C(C)(O)COC(C)=O + [H] (hydrogen atom), 4.471
C-H: CC(=O)O[CH]C(C)(C)O + [H] (hydrogen atom), 4.326
C-O: C[C]=O (acetyl radical) + CC(C)(O)C[O], 4.306
C-H: [CH2]C(=O)OCC(C)(C)O + [H] (hydrogen atom), 4.281
C-O: C[C](C)COC(C)=O + [OH] (hydroxyl radical), 4.219
C-C: [CH3] (methyl radical) + CC(C)(O)CO[C]=O, 4.098
C-O: CC([O])=O + [CH2]C(C)(C)O, 3.935
C-C: [CH2]OC(C)=O + C[C](C)O, 3.756
C-C: C[C](O)COC(C)=O + [CH3] (methyl radical), 3.614

CC(=O)OCC(C)(C)S

C-H: [CH2]C(C)(S)COC(C)=O + [H] (hydrogen atom), 4.378
C-O: C[C]=O (acetyl radical) + CC(C)(S)C[O], 4.298
C-H: [CH2]C(=O)OCC(C)(C)S + [H] (hydrogen atom), 4.276
C-H: CC(=O)O[CH]C(C)(C)S + [H] (hydrogen atom), 4.215
C-C: [CH3] (methyl radical) + CC(C)(S)CO[C]=O, 4.086
C-O: CC([O])=O + [CH2]C(C)(C)S, 3.829
S-H: CC(=O)OCC(C)(C)[S] + [H] (hydrogen atom), 3.828
C-C: [CH2]OC(C)=O + C[C](C)S, 3.615
C-C: C[C](S)COC(C)=O + [CH3] (methyl radical), 3.592
C-S: C[C](C)COC(C)=O + [SH] (sulfanyl radical), 3.190